Calculated bond dissociation enthalpies (isolated molecules, 298.15 K, from a machine-learned potential, ±0.02 eV):

O=CC1CCCSCC1

| bond | radicals formed | bond dissociation enthalpy (eV) |
| --- | --- | --- |
| C-C | [CH]=O + [CH]1CCCSCC1 | 3.488 |
| C-H | O=[C]C1CCCSCC1 + [H] | 3.872 |
| C-H | O=C[C]1CCCSCC1 + [H] | 3.661 |
| C-H | O=CC1[CH]CCSCC1 + [H] | 4.235 |
| C-H | O=CC1C[CH]CSCC1 + [H] | 4.213 |
| C-H | O=CC1CC[CH]SCC1 + [H] | 4.042 |
| C-H | O=CC1C[CH]SCCC1 + [H] | 4.031 |
| C-H | O=CC1[CH]CSCCC1 + [H] | 4.196 |

O=CC1CCNCNC1

| bond | radicals formed | bond dissociation enthalpy (eV) |
| --- | --- | --- |
| C-C | [CH]=O + [CH]1CCNCNC1 | 3.448 |
| C-H | O=[C]C1CCNCNC1 + [H] | 3.865 |
| C-H | O=C[C]1CCNCNC1 + [H] | 3.623 |
| C-H | O=CC1[CH]CNCNC1 + [H] | 4.182 |
| C-H | O=CC1C[CH]NCNC1 + [H] | 3.798 |
| N-H | O=CC1CC[N]CNC1 + [H] | 4.056 |
| C-H | O=CC1CCN[CH]NC1 + [H] | 3.879 |
| N-H | O=CC1CCNC[N]C1 + [H] | 4.074 |
| C-H | O=CC1[CH]NCNCC1 + [H] | 3.913 |

O=CC1CCS1

| bond | radicals formed | bond dissociation enthalpy (eV) |
| --- | --- | --- |
| C-C | [CH]=O + [CH]1CCS1 | 3.383 |
| C-H | O=[C]C1CCS1 + [H] | 3.928 |
| C-H | O=C[C]1CCS1 + [H] | 3.536 |
| C-H | O=CC1[CH]CS1 + [H] | 4.386 |
| C-H | O=CC1C[CH]S1 + [H] | 4.117 |

O=CC1CNC(F)O1

| bond | radicals formed | bond dissociation enthalpy (eV) |
| --- | --- | --- |
| C-C | [CH]=O + FC1NC[CH]O1 | 3.466 |
| C-F | O=CC1CN[CH]O1 + [F] | 5.188 |
| C-H | O=[C]C1CNC(F)O1 + [H] | 3.941 |
| C-H | O=C[C]1CNC(F)O1 + [H] | 3.602 |
| C-H | O=CC1[CH]NC(F)O1 + [H] | 4.037 |
| N-H | O=CC1C[N]C(F)O1 + [H] | 4.302 |
| C-H | O=CC1CN[C](F)O1 + [H] | 4.396 |

O=CC1CNCN1

| bond | radicals formed | bond dissociation enthalpy (eV) |
| --- | --- | --- |
| C-C | [CH]=O + [CH]1CNCN1 | 3.394 |
| C-H | O=[C]C1CNCN1 + [H] | 3.921 |
| C-H | O=C[C]1CNCN1 + [H] | 3.280 |
| C-H | O=CC1[CH]NCN1 + [H] | 4.015 |
| N-H | O=CC1C[N]CN1 + [H] | 4.082 |
| C-H | O=CC1CN[CH]N1 + [H] | 3.992 |
| N-H | O=CC1CNC[N]1 + [H] | 4.148 |

O=CC1CNCO1

| bond | radicals formed | bond dissociation enthalpy (eV) |
| --- | --- | --- |
| C-C | [CH]=O + [CH]1CNCO1 | 3.393 |
| C-H | O=[C]C1CNCO1 + [H] | 3.880 |
| C-H | O=C[C]1CNCO1 + [H] | 3.456 |
| C-H | O=CC1[CH]NCO1 + [H] | 4.097 |
| N-H | O=CC1C[N]CO1 + [H] | 4.069 |
| C-H | O=CC1CN[CH]O1 + [H] | 4.077 |

O=CC1COCC1OC(F)(F)F

| bond | radicals formed | bond dissociation enthalpy (eV) |
| --- | --- | --- |
| C-C | [CH]=O + FC(F)(F)OC1[CH]COC1 | 3.534 |
| C-O | O=CC1[CH]COC1 + [O]C(F)(F)F | 4.209 |
| C-O | [O]C1COCC1C=O + F[C](F)F | 4.542 |
| C-F | O=CC1COCC1O[C](F)F + [F] | 5.548 |
| C-H | O=[C]C1COCC1OC(F)(F)F + [H] | 3.909 |
| C-H | O=C[C]1COCC1OC(F)(F)F + [H] | 3.958 |
| C-H | O=CC1[CH]OCC1OC(F)(F)F + [H] | 4.061 |
| C-H | O=CC1CO[CH]C1OC(F)(F)F + [H] | 4.067 |
| C-H | O=CC1COC[C]1OC(F)(F)F + [H] | 4.383 |